(BeO)15 clusters by shape (±0.4 kcal/mol), calculated:

shape	neighbours per atom	length × width × height (Å)	energy above the lowest of the shapes tried (kcal/mol)
hollow cage	3.0	5.3 × 4.7 × 4.5	0.0
stack of 5 rings of 6 atoms	3.6	6.6 × 3.6 × 3.1	155.4

Lowest (Å):
Be 0.132 0.370 0.776
O 0.008 -0.607 1.974
Be -0.669 -0.159 3.273
O -0.012 -0.639 4.569
Be 0.094 0.309 5.793
O -0.744 1.593 0.626
Be -1.300 2.050 2.016
O -1.493 1.197 3.283
Be -1.319 2.019 4.573
O -0.784 1.528 5.960
Be 0.050 2.942 0.806
O -0.734 3.508 2.019
Be -0.009 3.837 3.326
O -0.754 3.476 4.614
Be 0.012 2.881 5.824
O 1.701 0.358 0.629
Be 1.553 -0.370 2.007
O 2.359 -0.126 3.296
Be 1.533 -0.401 4.566
O 1.661 0.293 5.963
Be 2.316 1.727 0.809
O 3.198 2.092 2.032
Be 3.120 1.266 3.318
O 3.179 2.060 4.626
Be 2.278 1.666 5.826
O 1.547 3.094 0.661
Be 2.221 3.312 2.058
O 1.578 3.874 3.339
Be 2.202 3.281 4.615
O 1.507 3.029 5.995


(CaO)12 clusters by shape (±0.4 kcal/mol):

shape                         neighbours per atom  length × width × height (Å)  energy above the lowest of the shapes tried (kcal/mol)
block of 2 × 2 × 6 atoms      3.7                  11.2 × 2.4 × 2.4             29.6
block of 2 × 3 × 4 atoms      3.8                  6.9 × 4.6 × 2.4              0.0
stack of 4 rings of 6 atoms   3.5                  6.8 × 4.6 × 4.0              14.1
stack of 2 rings of 12 atoms  3.0                  8.1 × 8.1 × 2.3              143.6
hollow cage                   3.0                  6.6 × 6.2 × 5.4              57.1
stack of 3 rings of 8 atoms   3.3                  5.6 × 5.5 × 4.5              52.3

Lowest (Å):
Ca 0.149 0.250 0.338
O 0.109 0.161 2.539
Ca 0.064 0.138 4.831
O 0.206 0.237 7.032
O 0.071 2.459 0.269
Ca 0.004 2.456 2.576
O 0.041 2.453 4.845
Ca 0.022 2.450 7.138
Ca 0.134 4.668 0.344
O 0.094 4.752 2.545
Ca 0.049 4.768 4.837
O 0.193 4.664 7.038
O 2.253 0.253 0.349
Ca 2.401 0.150 2.549
O 2.354 0.165 4.843
Ca 2.310 0.249 7.046
Ca 2.421 2.467 0.247
O 2.408 2.464 2.541
Ca 2.444 2.460 4.811
O 2.373 2.457 7.119
O 2.238 4.680 0.354
Ca 2.385 4.778 2.555
O 2.340 4.755 4.849
Ca 2.297 4.666 7.050